**Calculated effects of one substituent (isolated molecules, 298.15 K, ±2 kJ/mol)**

**Bond dissociation enthalpy**

substituent,molecule,product,bond dissociation enthalpy (kJ/mol)
2-oxopropyl,CC(=O)CN(CO)C(=O)O,CC(=O)CN(CO)C([O])=O + [H],458.3
difluoromethyl,O=C(O)N(CO)C(F)F,[O]C(=O)N(CO)C(F)F + [H],466.4
methoxymethyl,COCN(CO)C(=O)O,COCN(CO)C([O])=O + [H],457.1
H,O=C(O)NCO,[O]C(=O)NCO + [H],466.2
phenyl,O=C(O)N(CO)c1ccccc1,[O]C(=O)N(CO)c1ccccc1 + [H],454.7
nitro,O=C(O)N(CO)[N+](=O)[O-],[O]C(=O)N(CO)[N+](=O)[O-] + [H],469.0
4-fluorophenyl,O=C(O)N(CO)c1ccc(F)cc1,[O]C(=O)N(CO)c1ccc(F)cc1 + [H],455.8

substituent,molecule,product,bond dissociation enthalpy (kJ/mol)
methoxy,COC(O)C(=O)OCCl,CO[CH]C(=O)OCCl + [OH],373.7
acetamido,CC(=O)NC(O)C(=O)OCCl,CC(=O)N[CH]C(=O)OCCl + [OH],333.0
trifluoromethyl,O=C(OCCl)C(O)C(F)(F)F,O=C([CH]C(F)(F)F)OCCl + [OH],389.0
mercapto,O=C(OCCl)C(O)S,O=C([CH]S)OCCl + [OH],337.6
hydroxy,O=C(OCCl)C(O)O,O=C([CH]O)OCCl + [OH],347.8
dimethylamino,CN(C)C(O)C(=O)OCCl,CN(C)[CH]C(=O)OCCl + [OH],331.6
amino,NC(O)C(=O)OCCl,N[CH]C(=O)OCCl + [OH],334.1
methyl,CC(O)C(=O)OCCl,C[CH]C(=O)OCCl + [OH],377.6
formyl,O=CC(O)C(=O)OCCl,O=C[CH]C(=O)OCCl + [OH],364.4
tert-butyl,CC(C)(C)C(O)C(=O)OCCl,CC(C)(C)[CH]C(=O)OCCl + [OH],381.4
methylthio,CSC(O)C(=O)OCCl,CS[CH]C(=O)OCCl + [OH],338.5
aminomethyl,NCC(O)C(=O)OCCl,NC[CH]C(=O)OCCl + [OH],383.8
ethynyl,C#CC(O)C(=O)OCCl,C#C[CH]C(=O)OCCl + [OH],331.8
cyclopropyl,O=C(OCCl)C(O)C1CC1,O=C([CH]C1CC1)OCCl + [OH],365.7
carbamoyl,NC(=O)C(O)C(=O)OCCl,NC(=O)[CH]C(=O)OCCl + [OH],366.4
bromo,O=C(OCCl)C(O)Br,O=C([CH]Br)OCCl + [OH],380.9
carboxy,O=C(O)C(O)C(=O)OCCl,O=C(O)[CH]C(=O)OCCl + [OH],362.0
vinyl,C=CC(O)C(=O)OCCl,C=C[CH]C(=O)OCCl + [OH],322.1
benzyl,O=C(OCCl)C(O)Cc1ccccc1,O=C([CH]Cc1ccccc1)OCCl + [OH],376.0
methoxycarbonyl,COC(=O)C(O)C(=O)OCCl,COC(=O)[CH]C(=O)OCCl + [OH],375.4

**Proton affinity**

substituent,molecule,product,proton affinity (kJ/mol)
benzyl,CC(C)COC(=O)C(O)Cc1ccccc1,CC(C)COC(=O)C([OH2+])Cc1ccccc1,845.5
formyl,CC(C)COC(=O)C(O)C=O,CC(C)COC(=O)C([OH2+])C=O,808.6
methylsulfonyl,CC(C)COC(=O)C(O)S(C)(=O)=O,CC(C)COC(=O)C([OH2+])S(C)(=O)=O,788.7
hydroxymethyl,CC(C)COC(=O)C(O)CO,CC(C)COC(=O)C([OH2+])CO,827.1
acetyl,CC(=O)C(O)C(=O)OCC(C)C,CC(=O)C([OH2+])C(=O)OCC(C)C,834.0
carboxy,CC(C)COC(=O)C(O)C(=O)O,CC(C)COC(=O)C([OH2+])C(=O)O,809.1
methoxycarbonyl,COC(=O)C(O)C(=O)OCC(C)C,COC(=O)C([OH2+])C(=O)OCC(C)C,832.5